Enthalpies of homolysis, computed (gas phase, 298.15 K, ±2 kJ/mol)

c1ccc(CC2CN2)cc1

bond,radicals formed,enthalpy of homolysis (kJ/mol)
C-C,[c]1ccccc1 + [CH2]C1CN1,419.1
C-C,[CH2]c1ccccc1 + [CH]1CN1,354.5
C-H,[c]1ccc(CC2CN2)cc1 + [H],471.7
C-H,[c]1cccc(CC2CN2)c1 + [H],470.0
C-H,[c]1ccccc1CC1CN1 + [H],471.6
C-H,[CH](c1ccccc1)C1CN1 + [H],363.8
C-H,c1ccc(C[C]2CN2)cc1 + [H],430.0
C-H,[CH]1NC1Cc1ccccc1 + [H],438.6
N-H,c1ccc(CC2C[N]2)cc1 + [H],396.7

c1ccc(OC2CN2)cc1

bond,radicals formed,enthalpy of homolysis (kJ/mol)
C-O,[c]1ccccc1 + [O]C1CN1,370.4
C-O,[O]c1ccccc1 + [CH]1CN1,316.5
C-H,[c]1ccc(OC2CN2)cc1 + [H],475.6
C-H,[c]1cccc(OC2CN2)c1 + [H],471.0
C-H,[c]1ccccc1OC1CN1 + [H],474.8
C-H,c1ccc(O[C]2CN2)cc1 + [H],432.3
C-H,[CH]1NC1Oc1ccccc1 + [H],437.8
N-H,c1ccc(OC2C[N]2)cc1 + [H],405.9